Distorted molecules: calculated positions (Å) and forces (eV/Å, ±0.009); atoms in the order of the SMILES, hydrogens last

COC(=O)N(SC)C(=O)O

Energy above the relaxed shape: 0.313 eV

atom x y z Fx Fy Fz
C1 -1.242 2.565 0.136 1.296 0.653 -0.270
O2 -0.939 1.176 0.371 0.178 -0.128 0.117
C3 0.350 0.855 0.300 0.077 1.275 -1.215
O4 1.200 1.705 -0.012 -0.784 -1.544 0.822
N5 0.571 -0.521 0.480 -0.630 1.172 0.286
S6 -0.700 -1.555 0.977 0.028 -0.161 0.143
C7 -1.078 -2.353 -0.574 1.721 0.800 -1.535
C8 1.838 -1.073 0.312 2.391 -3.273 -0.564
O9 2.044 -2.296 0.371 -0.955 2.994 0.053
O10 2.836 -0.242 0.000 -0.432 -0.626 0.359
H11 -0.920 2.904 -0.868 -0.423 -0.592 0.400
H12 -0.664 3.203 0.817 -0.344 -0.341 0.072
H13 -2.298 2.668 0.295 -0.301 -0.048 -0.017
H14 -0.200 -2.928 -0.977 -0.701 0.677 0.538
H15 -1.847 -3.045 -0.403 -1.183 -0.852 0.426
H16 -1.413 -1.606 -1.325 0.180 -0.495 0.505
H17 2.504 0.669 -0.002 -0.118 0.485 -0.115

CC/C=C/C=N\Cc1ccccc1

Energy above the relaxed shape: 1.767 eV

atom x y z Fx Fy Fz
C1 -2.969 -0.613 -0.845 -2.191 -2.306 -2.805
C2 -2.449 -2.120 -1.142 -2.085 3.006 2.558
C3 -1.020 -2.186 -1.295 3.931 0.463 -0.387
C4 -0.055 -1.180 -1.236 -3.613 -1.544 0.733
C5 1.389 -1.466 -1.286 -8.602 -3.485 -0.638
N6 2.179 -0.613 -1.282 8.711 6.413 0.237
C7 1.922 0.803 -1.136 -2.337 0.035 0.092
C8 1.499 1.206 0.276 1.827 -2.074 0.369
C9 0.510 2.111 0.523 -0.726 0.828 -0.463
C10 0.167 2.488 1.795 -0.552 -0.444 3.181
C11 0.754 1.830 2.955 0.472 -0.245 -2.451
C12 1.760 0.847 2.718 -1.486 2.289 -2.710
C13 2.170 0.589 1.360 -0.231 -0.428 1.772
H14 -4.092 -0.587 -0.784 0.887 -0.460 0.058
H15 -2.645 -0.235 0.045 1.295 1.031 2.182
H16 -2.797 0.051 -1.695 0.574 -0.044 0.205
H17 -3.008 -2.448 -1.964 -0.483 -0.698 -1.498
H18 -2.826 -2.734 -0.288 0.588 0.238 -0.499
H19 -0.599 -3.179 -1.484 -0.170 0.046 0.078
H20 -0.472 -0.188 -1.018 0.685 -0.275 -0.146
H21 1.554 -2.466 -1.514 1.079 -2.040 -0.076
H22 2.782 1.388 -1.356 0.883 0.116 -0.524
H23 1.099 1.098 -1.850 0.771 -0.070 0.569
H24 -0.034 2.540 -0.308 0.043 0.091 -0.091
H25 -0.668 3.199 1.985 0.830 -0.526 -0.332
H26 0.448 2.051 3.967 -0.107 0.163 -0.066
H27 2.219 0.422 3.546 0.867 -1.000 1.106
H28 2.973 -0.185 1.264 -0.858 0.921 -0.458

CC#CN(C(=O)O)c1ccco1

Energy above the relaxed shape: 7.231 eV

atom x y z Fx Fy Fz
C1 0.599 3.546 -0.044 3.665 7.187 -7.780
C2 0.251 2.311 -0.095 -7.443 -15.939 2.247
C3 -0.443 1.172 0.190 5.242 7.995 -1.882
N4 -0.815 -0.147 0.349 14.002 4.686 -4.936
C5 -1.937 -0.334 0.604 -17.214 -6.276 8.414
O6 -2.391 -1.467 0.929 0.636 0.648 -1.896
O7 -2.784 0.662 1.072 17.940 8.519 -7.541
C8 0.110 -1.160 -0.032 -0.460 -1.832 -0.173
C9 0.016 -2.516 -0.070 -1.556 -2.386 1.602
C10 1.330 -3.060 -0.463 0.121 6.351 -0.904
C11 2.164 -1.912 -0.814 -8.446 -1.609 3.495
O12 1.241 -0.739 -0.490 3.819 -0.267 -1.106
H13 0.666 4.044 0.797 1.065 1.986 4.507
H14 -0.060 4.237 -0.660 0.206 -0.873 0.398
H15 1.624 3.675 -0.826 -2.261 -0.140 2.592
H16 -3.464 0.377 1.321 -15.702 -7.668 5.628
H17 -0.952 -3.087 0.332 2.667 1.320 -1.142
H18 1.531 -4.042 -0.635 0.704 -2.423 -0.256
H19 3.011 -1.558 -1.209 3.015 0.720 -1.268

CC(=O)N/C=C(/O)C[S@@](C)=O

Energy above the relaxed shape: 0.378 eV

atom x y z Fx Fy Fz
C1 -1.623 -0.172 -3.156 0.372 0.261 2.276
C2 -1.045 0.885 -2.213 1.188 -0.959 0.722
O3 -1.135 2.073 -2.405 -0.321 0.454 -0.177
N4 -0.328 0.388 -1.112 -0.765 -0.299 -0.930
C5 0.110 1.252 -0.101 0.878 -1.465 0.245
C6 1.050 0.863 0.813 -2.564 2.013 -1.461
O7 1.326 1.668 1.869 1.951 -1.814 1.078
C8 1.768 -0.375 0.789 1.705 -1.744 -0.081
S9 0.871 -1.908 1.306 1.051 0.868 1.325
C10 0.047 -1.198 2.732 0.875 -0.601 0.900
O11 -0.170 -2.097 0.310 -1.386 -0.506 -1.445
H12 -1.349 0.110 -4.129 0.015 0.210 -1.331
H13 -1.284 -1.170 -2.900 0.189 -0.072 -0.105
H14 -2.678 -0.139 -2.962 -0.661 0.013 -0.448
H15 -0.395 -0.614 -0.911 0.105 0.520 0.061
H16 -0.346 2.215 -0.137 -0.092 0.574 0.193
H17 0.849 2.456 1.852 -1.284 1.813 -0.289
H18 2.101 -0.661 -0.245 -0.199 0.330 0.898
H19 2.640 -0.308 1.477 -0.378 -0.079 -0.569
H20 -0.598 -1.955 3.167 0.093 -0.186 -0.028
H21 -0.546 -0.371 2.446 -0.589 0.903 -0.574
H22 0.790 -0.862 3.471 -0.181 -0.232 -0.261

C[S@@](=O)CC(=O)OCCF

Energy above the relaxed shape: 1.432 eV

atom x y z Fx Fy Fz
C1 -2.037 2.066 1.423 1.006 -2.753 -1.255
S2 -1.900 1.560 -0.365 -7.506 -2.283 2.418
O3 -0.753 2.107 -0.885 6.448 2.569 -2.457
C4 -1.749 -0.263 -0.162 -0.328 -0.220 0.187
C5 -0.408 -0.530 0.407 0.084 -0.780 -1.795
O6 -0.117 -0.515 1.545 0.452 0.347 3.312
O7 0.462 -0.810 -0.540 0.381 -0.711 -1.977
C8 1.851 -1.071 -0.199 -2.794 2.866 4.466
C9 2.585 -1.284 -1.363 4.929 2.361 -2.431
F10 2.329 -2.457 -1.853 -0.785 -3.775 -1.637
H11 -1.112 1.592 1.850 -0.765 1.214 0.153
H12 -2.920 1.545 1.808 0.092 0.505 0.061
H13 -2.129 3.119 1.275 0.171 0.646 0.671
H14 -1.814 -0.745 -1.169 -0.331 0.573 0.927
H15 -2.525 -0.571 0.588 0.571 0.199 -0.993
H16 2.117 -0.136 0.316 0.598 -0.253 -0.208
H17 1.868 -1.814 0.587 0.217 -0.578 -0.255
H18 3.766 -1.232 -1.192 -2.379 0.098 0.117
H19 2.386 -0.546 -2.167 -0.061 -0.024 0.696

CC[C@@H](Cl)c1ccc(Cl)cc1

Energy above the relaxed shape: 0.366 eV

atom x y z Fx Fy Fz
C1 1.266 1.768 -1.327 -1.843 0.259 0.039
C2 -0.130 1.281 -1.810 0.347 2.592 -0.432
C3 -1.063 1.026 -0.673 -0.035 -2.408 -0.212
Cl4 -2.680 0.544 -1.378 0.256 0.264 0.264
C5 -0.597 -0.070 0.247 0.338 -1.666 -0.429
C6 -0.374 0.136 1.593 0.288 -0.885 -0.306
C7 0.123 -0.870 2.454 -0.646 0.127 -1.576
C8 0.350 -2.118 1.930 0.156 -0.223 -1.332
Cl9 0.982 -3.390 2.912 -0.065 -0.031 0.082
C10 0.143 -2.381 0.529 0.150 -0.718 1.833
C11 -0.330 -1.391 -0.270 -0.554 1.363 -1.469
H12 1.174 2.665 -0.711 -0.025 -0.030 -0.082
H13 1.650 0.995 -0.719 0.877 -0.751 0.619
H14 1.905 1.982 -2.153 0.465 0.035 -0.533
H15 -0.615 2.090 -2.417 0.496 -0.686 0.279
H16 -0.025 0.434 -2.440 0.007 -0.852 -0.446
H17 -1.210 1.866 -0.077 -0.496 1.693 0.719
H18 -0.570 1.084 2.001 -0.219 1.097 0.495
H19 0.248 -0.649 3.472 0.285 0.082 1.148
H20 0.288 -3.403 0.175 0.086 0.443 0.021
H21 -0.506 -1.604 -1.361 0.131 0.293 1.319

C=C(/C=C\OC(C)=O)P(C)C

Energy above the relaxed shape: 6.414 eV

atom x y z Fx Fy Fz
C1 -1.424 0.844 0.141 3.021 -3.222 2.894
C2 -0.179 1.003 0.639 -0.579 -1.709 0.796
C3 0.501 0.008 1.514 -1.532 -5.818 -1.597
C4 0.460 -1.426 1.440 -12.701 22.299 -14.961
O5 -0.413 -2.005 0.257 1.723 3.186 1.898
C6 -0.344 -3.332 0.172 -3.462 2.765 -1.011
C7 -1.383 -3.728 -0.845 8.041 -4.938 -3.472
O8 0.281 -3.914 0.947 2.734 -3.966 2.310
P9 0.692 2.523 0.601 0.757 1.870 -0.530
C10 -0.228 3.472 -0.690 -0.264 0.292 -2.068
C11 2.202 2.036 -0.330 -7.163 -5.218 -1.797
H12 -1.842 1.489 -0.436 -2.222 4.420 -3.444
H13 -2.035 0.001 0.272 -0.214 -1.266 0.581
H14 1.078 0.233 2.336 1.272 1.376 1.558
H15 0.787 -2.056 1.801 10.528 -18.685 11.893
H16 -1.107 -5.010 -1.061 -1.028 3.809 0.516
H17 -2.305 -3.684 -0.542 -4.970 0.787 1.460
H18 -1.027 -3.197 -1.772 -1.298 -0.488 0.750
H19 0.418 4.358 -1.038 -1.103 -1.035 0.920
H20 -0.454 2.922 -1.724 0.429 0.683 2.290
H21 -1.212 3.797 -0.240 1.135 -0.032 -0.658
H22 2.681 1.281 0.154 1.382 -2.110 1.727
H23 2.824 2.705 -0.553 4.685 5.766 -1.687
H24 1.816 1.496 -1.313 0.828 1.235 1.632

N#CC/C=C\C=C\Cl

Energy above the relaxed shape: 1.122 eV

atom x y z Fx Fy Fz
N1 -0.185 -1.496 3.538 -0.882 1.293 -4.028
C2 -0.516 -1.077 2.462 1.194 -2.357 6.432
C3 -1.089 -0.409 1.376 0.299 -1.875 -4.300
C4 -0.246 0.723 0.988 1.557 2.794 -2.951
C5 0.353 0.950 -0.285 -1.856 -1.209 4.587
C6 0.378 -0.045 -1.263 2.895 0.373 -4.692
C7 1.160 0.212 -2.449 -3.959 -3.143 3.997
Cl8 1.219 -0.897 -3.710 0.188 -0.525 -0.629
H9 -1.144 -1.180 0.476 0.072 1.463 1.740
H10 -2.091 -0.112 1.513 -1.167 0.283 0.657
H11 -0.187 1.576 1.675 -0.007 -0.551 -0.058
H12 0.903 1.856 -0.370 0.282 0.507 -0.397
H13 -0.066 -1.027 -1.185 -0.133 0.153 0.161
H14 1.596 1.104 -2.607 1.518 2.795 -0.518